Conformers of NC(=O)[C@@H]1CC[C@@H]2OO[C@@H](S(N)(=O)=O)[C@H]2C1, computed (isolated molecules, atoms numbered as in the SMILES, hydrogens last, ±0.1 kcal/mol)

| conformer | shape | relative energy (kcal/mol) |
| --- | --- | --- |
| 1 | H17-N1-C2-O3 8°; N1-C2-C4-C5 -62°; O9-C10-S11-N12 -47°; C10-S11-N12-H26 63°; C2 on C4 axial; O8 on C7 equatorial; C10 on C15 equatorial | 0.00 |
| 2 | H17-N1-C2-O3 -10°; N1-C2-C4-C5 -180°; O9-C10-S11-N12 -48°; C10-S11-N12-H26 -69°; C2 on C4 axial; O8 on C7 equatorial; C10 on C15 equatorial | 0.03 |
| 3 | H17-N1-C2-O3 -7°; N1-C2-C4-C5 -170°; O9-C10-S11-N12 -47°; C10-S11-N12-H26 63°; C2 on C4 axial; O8 on C7 equatorial; C10 on C15 equatorial | 0.04 |
| 4 | H17-N1-C2-O3 -169°; N1-C2-C4-C5 -179°; O9-C10-S11-N12 -53°; C10-S11-N12-H26 -126°; C2 on C4 axial; O8 on C7 equatorial; C10 on C15 equatorial | 0.63 |
| 5 | H17-N1-C2-O3 7°; N1-C2-C4-C5 -57°; O9-C10-S11-N12 -168°; C10-S11-N12-H26 116°; C2 on C4 axial; O8 on C7 equatorial; C10 on C15 equatorial | 3.21 |